# Calculated conformers (gas phase, atoms numbered as in the SMILES, hydrogens last, ±0.1 kcal/mol)

## C[C@H]([C@@H]1CC[C@H]([Si](C)(C)[C@H](C)B(O)O)[C@H]1C#N)C(F)(F)C(C)(C)C

conformer: shape, relative energy (kcal/mol)
1: C1-C2-C3-C4 -73°; C5-C6-Si7-C8 152°; C6-Si7-C10-C11 58°; Si7-C10-B12-O13 -72°; C10-B12-O13-H45 173°, 0.00
2: C1-C2-C3-C4 -72°; C5-C6-Si7-C8 170°; C6-Si7-C10-C11 -173°; Si7-C10-B12-O13 -77°; C10-B12-O13-H45 179°, 1.56
3: C1-C2-C3-C4 62°; C5-C6-Si7-C8 -66°; C6-Si7-C10-C11 -61°; Si7-C10-B12-O13 -88°; C10-B12-O13-H45 -4°, 1.65
4: C1-C2-C3-C4 60°; C5-C6-Si7-C8 -67°; C6-Si7-C10-C11 -53°; Si7-C10-B12-O13 -76°; C10-B12-O13-H45 -4°, 3.73
5: C1-C2-C3-C4 -62°; C5-C6-Si7-C8 -167°; C6-Si7-C10-C11 73°; Si7-C10-B12-O13 -76°; C10-B12-O13-H45 180°, 4.80

## CC(=O)c1ccc(NC(=O)c2c(Cl)ccc(/C=N\O)c2Cl)c(O)c1

1: C1-C2-C4-C5 -180°; C6-C7-N8-C9 141°; C7-N8-C9-O10 8°; N8-C9-C11-C12 -99°; C15-C16-C17-N18 33°; hydrogen bond O23-H···O10 1.70 Å, 0.00
2: C1-C2-C4-C5 179°; C6-C7-N8-C9 141°; C7-N8-C9-O10 7°; N8-C9-C11-C12 -98°; C15-C16-C17-N18 -33°; hydrogen bond O23-H···O10 1.70 Å, 0.17
3: C1-C2-C4-C5 0°; C6-C7-N8-C9 1°; C7-N8-C9-O10 0°; N8-C9-C11-C12 -90°; C15-C16-C17-N18 36°, 0.73
4: C1-C2-C4-C5 0°; C6-C7-N8-C9 142°; C7-N8-C9-O10 6°; N8-C9-C11-C12 87°; C15-C16-C17-N18 -32°; hydrogen bond O23-H···O10 1.70 Å, 0.74
5: C1-C2-C4-C5 1°; C6-C7-N8-C9 5°; C7-N8-C9-O10 -2°; N8-C9-C11-C12 -88°; C15-C16-C17-N18 -34°, 0.87